**Conformers, computed (isolated molecules, atoms numbered as in the SMILES, hydrogens last, from a machine-learned potential, ±0.4 kJ/mol)**

CS[C@H]1C[N@]1N(C)C:

| conformer | shape | relative energy (kJ/mol) |
| --- | --- | --- |
| 1 | C1-S2-C3-C4 -143°; C4-N5-N6-C7 88° | 0.0 |
| 2 | C1-S2-C3-C4 87°; C4-N5-N6-C7 90° | 6.3 |

CS[C@H]1C[N@]1O:

| conformer | shape | relative energy (kJ/mol) |
| --- | --- | --- |
| 1 | C1-S2-C3-C4 -143°; C4-N5-O6-H13 152° | 0.0 |
| 2 | C1-S2-C3-C4 77°; C4-N5-O6-H13 157° | 6.5 |